Calculated reaction energies (gas phase, 298.15 K, from a machine-learned potential, ±3 kJ/mol)

{"reaction": "CCc1ccncc1CO + C → CCc1ccncc1C + CO", "type": "exchange of groups with methane", "delta_h_kj_per_mol": 19.1, "gibbs_energy_of_reaction_kj_per_mol": 10.1}
{"reaction": "CCc1ccncc1CO + ClCl → OCc1cnccc1CCCl + Cl", "type": "chlorination of a saturated carbon", "delta_h_kj_per_mol": -119.4, "gibbs_energy_of_reaction_kj_per_mol": -116.1}
{"reaction": "CCc1ccncc1CO + O[N+](=O)[O-] → CCc1ccnc([N+](=O)[O-])c1CO + O", "type": "nitration of the aromatic ring with nitric acid", "delta_h_kj_per_mol": -121.9, "gibbs_energy_of_reaction_kj_per_mol": -113.4}
{"reaction": "CCc1ccncc1CO + C → CC + Cc1ccncc1CO", "type": "exchange of groups with methane", "delta_h_kj_per_mol": 9.0, "gibbs_energy_of_reaction_kj_per_mol": 4.1}
{"reaction": "CCc1ccncc1Cc1ccccc1 + O[N+](=O)[O-] → CCc1ccncc1Cc1ccc([N+](=O)[O-])cc1 + O", "type": "nitration of the aromatic ring with nitric acid", "delta_h_kj_per_mol": -128.1, "gibbs_energy_of_reaction_kj_per_mol": -121.0}
{"reaction": "CCc1ccncc1Cc1ccccc1 + ClCl → ClCCc1ccncc1Cc1ccccc1 + Cl", "type": "chlorination of a saturated carbon", "delta_h_kj_per_mol": -122.4, "gibbs_energy_of_reaction_kj_per_mol": -119.0}
{"reaction": "CCc1ccncc1Cc1ccccc1 + ClCl → CCc1ccncc1Cc1ccccc1Cl + Cl", "type": "chlorination of the aromatic ring", "delta_h_kj_per_mol": -124.3, "gibbs_energy_of_reaction_kj_per_mol": -120.7}
{"reaction": "CCc1ccncc1Cc1ccccc1 + ClCl → CCc1cc(Cl)ncc1Cc1ccccc1 + Cl", "type": "chlorination of the aromatic ring", "delta_h_kj_per_mol": -130.4, "gibbs_energy_of_reaction_kj_per_mol": -127.3}
{"reaction": "CCc1ccncc1Cl + ClCl → ClCCc1ccncc1Cl + Cl", "type": "chlorination of a saturated carbon", "delta_h_kj_per_mol": -117.9, "gibbs_energy_of_reaction_kj_per_mol": -115.1}
{"reaction": "CCc1ccncc1Cl + ClCl → CCc1ccnc(Cl)c1Cl + Cl", "type": "chlorination of the aromatic ring", "delta_h_kj_per_mol": -120.3, "gibbs_energy_of_reaction_kj_per_mol": -117.7}
{"reaction": "CCc1ccncc1Cl + ClCl → CCc1cc(Cl)ncc1Cl + Cl", "type": "chlorination of the aromatic ring", "delta_h_kj_per_mol": -126.8, "gibbs_energy_of_reaction_kj_per_mol": -124.7}
{"reaction": "CCc1ccncc1Cl + O[N+](=O)[O-] → CCc1cc([N+](=O)[O-])ncc1Cl + O", "type": "nitration of the aromatic ring with nitric acid", "delta_h_kj_per_mol": -118.0, "gibbs_energy_of_reaction_kj_per_mol": -112.6}
{"reaction": "CCc1ccncc1F + ClCl → Fc1cnccc1CCCl + Cl", "type": "chlorination of a saturated carbon", "delta_h_kj_per_mol": -117.7, "gibbs_energy_of_reaction_kj_per_mol": -114.5}
{"reaction": "CCc1ccncc1F + C → CC + Cc1ccncc1F", "type": "exchange of groups with methane", "delta_h_kj_per_mol": 10.1, "gibbs_energy_of_reaction_kj_per_mol": 5.6}
{"reaction": "CCc1ccncc1F + O[N+](=O)[O-] → CCc1c(F)cncc1[N+](=O)[O-] + O", "type": "nitration of the aromatic ring with nitric acid", "delta_h_kj_per_mol": -106.2, "gibbs_energy_of_reaction_kj_per_mol": -98.8}
{"reaction": "CCc1ccncc1F + ClCl → CCc1ccnc(Cl)c1F + Cl", "type": "chlorination of the aromatic ring", "delta_h_kj_per_mol": -120.8, "gibbs_energy_of_reaction_kj_per_mol": -118.5}
{"reaction": "CCc1ccncc1N + ClCl → CCc1c(N)cncc1Cl + Cl", "type": "chlorination of the aromatic ring", "delta_h_kj_per_mol": -122.0, "gibbs_energy_of_reaction_kj_per_mol": -119.9}
{"reaction": "CCc1ccncc1N + C → CC + Cc1ccncc1N", "type": "exchange of groups with methane", "delta_h_kj_per_mol": 8.5, "gibbs_energy_of_reaction_kj_per_mol": 4.5}
{"reaction": "CCc1ccncc1N + ClCl → CCc1cc(Cl)ncc1N + Cl", "type": "chlorination of the aromatic ring", "delta_h_kj_per_mol": -128.8, "gibbs_energy_of_reaction_kj_per_mol": -127.0}
{"reaction": "CCc1ccncc1N + ClCl → Nc1cnccc1CCCl + Cl", "type": "chlorination of a saturated carbon", "delta_h_kj_per_mol": -121.0, "gibbs_energy_of_reaction_kj_per_mol": -117.7}
{"reaction": "CCc1ccncc1N(C)C + C → CC + Cc1ccncc1N(C)C", "type": "exchange of groups with methane", "delta_h_kj_per_mol": 7.2, "gibbs_energy_of_reaction_kj_per_mol": 4.6}
{"reaction": "CCc1ccncc1N(C)C + O[N+](=O)[O-] → CCc1cc([N+](=O)[O-])ncc1N(C)C + O", "type": "nitration of the aromatic ring with nitric acid", "delta_h_kj_per_mol": -127.1, "gibbs_energy_of_reaction_kj_per_mol": -120.6}
{"reaction": "CCc1ccncc1N(C)C + O[N+](=O)[O-] → CCc1ccnc([N+](=O)[O-])c1N(C)C + O", "type": "nitration of the aromatic ring with nitric acid", "delta_h_kj_per_mol": -113.0, "gibbs_energy_of_reaction_kj_per_mol": -107.1}
{"reaction": "CCc1ccncc1N(C)C + ClCl → CCc1c(Cl)cncc1N(C)C + Cl", "type": "chlorination of the aromatic ring", "delta_h_kj_per_mol": -122.1, "gibbs_energy_of_reaction_kj_per_mol": -118.9}
{"reaction": "CCc1ccncc1NC(C)=O + C → CC + CC(=O)Nc1cnccc1C", "type": "exchange of groups with methane", "delta_h_kj_per_mol": 7.2, "gibbs_energy_of_reaction_kj_per_mol": 3.4}
{"reaction": "CCc1ccncc1NC(C)=O + O → CC(=O)O + CCc1ccncc1N", "type": "hydrolysis of the C(=O)-N bond", "delta_h_kj_per_mol": -0.6, "gibbs_energy_of_reaction_kj_per_mol": -6.0}
{"reaction": "CCc1ccncc1NC(C)=O + ClCl → CCc1cc(Cl)ncc1NC(C)=O + Cl", "type": "chlorination of the aromatic ring", "delta_h_kj_per_mol": -128.5, "gibbs_energy_of_reaction_kj_per_mol": -126.2}
{"reaction": "CCc1ccncc1NC(C)=O + C → CC + CCc1ccncc1NC=O", "type": "exchange of groups with methane", "delta_h_kj_per_mol": 37.0, "gibbs_energy_of_reaction_kj_per_mol": 36.6}
{"reaction": "CCc1ccncc1O + ClCl → CCc1cc(Cl)ncc1O + Cl", "type": "chlorination of the aromatic ring", "delta_h_kj_per_mol": -127.4, "gibbs_energy_of_reaction_kj_per_mol": -125.5}
{"reaction": "CCc1ccncc1O + ClCl → CC(Cl)c1ccncc1O + Cl", "type": "chlorination of a saturated carbon", "delta_h_kj_per_mol": -124.4, "gibbs_energy_of_reaction_kj_per_mol": -119.5}
{"reaction": "CCc1ccncc1O + C → CC + Cc1ccncc1O", "type": "exchange of groups with methane", "delta_h_kj_per_mol": 9.7, "gibbs_energy_of_reaction_kj_per_mol": 5.6}
{"reaction": "CCc1ccncc1O + O[N+](=O)[O-] → CCc1c(O)cncc1[N+](=O)[O-] + O", "type": "nitration of the aromatic ring with nitric acid", "delta_h_kj_per_mol": -109.6, "gibbs_energy_of_reaction_kj_per_mol": -102.5}